Bond dissociation enthalpy by substituent, calculated (isolated molecules, 298.15 K, machine-learned potential, ±2 kJ/mol):

substituent	molecule	product	bond dissociation enthalpy (kJ/mol)
H	C=CC(C)CC	C=C[CH]C + [CH2]C	306
aminomethyl	C=CC(C)CCCN	C=C[CH]C + [CH2]CCN	307
isopropyl	C=CC(C)CCC(C)C	C=C[CH]C + [CH2]CC(C)C	307
methylsulfonyl	C=CC(C)CCS(C)(=O)=O	C=C[CH]C + [CH2]CS(C)(=O)=O	308
cyclopropyl	C=CC(C)CCC1CC1	C=C[CH]C + [CH2]CC1CC1	308
dimethylamino	C=CC(C)CCN(C)C	C=C[CH]C + [CH2]CN(C)C	309
amino	C=CC(C)CCN	C=C[CH]C + [CH2]CN	309
methoxycarbonyl	C=CC(C)CCC(=O)OC	C=C[CH]C + [CH2]CC(=O)OC	310
chloro	C=CC(C)CCCl	C=C[CH]C + [CH2]CCl	310
vinyl	C=CCCC(C)C=C	[CH2]CC=C + C=C[CH]C	310
hydroxy	C=CC(C)CCO	C=C[CH]C + [CH2]CO	311
acetyl	C=CC(C)CCC(C)=O	C=C[CH]C + [CH2]CC(C)=O	311
carboxy	C=CC(C)CCC(=O)O	C=C[CH]C + [CH2]CC(=O)O	311
carbamoyl	C=CC(C)CCC(N)=O	C=C[CH]C + [CH2]CC(N)=O	313
phenyl	C=CC(C)CCc1ccccc1	C=C[CH]C + [CH2]Cc1ccccc1	313
methoxy	C=CC(C)CCOC	C=C[CH]C + [CH2]COC	313
fluoro	C=CC(C)CCF	C=C[CH]C + [CH2]CF	313
acetamido	C=CC(C)CCNC(C)=O	C=C[CH]C + [CH2]CNC(C)=O	314
acetoxy	C=CC(C)CCOC(C)=O	C=C[CH]C + [CH2]COC(C)=O	314
nitro	C=CC(C)CC[N+](=O)[O-]	C=C[CH]C + [CH2]C[N+](=O)[O-]	318

substituent	molecule	product	bond dissociation enthalpy (kJ/mol)
dihydroxyboryl	CS(=O)(=O)OCCB(O)O	C[S](=O)=O + [O]CCB(O)O	334
chloro	CS(=O)(=O)OCCCl	C[S](=O)=O + [O]CCCl	336
bromo	CS(=O)(=O)OCCBr	C[S](=O)=O + [O]CCBr	336
ethynyl	C#CCCOS(C)(=O)=O	C#CCC[O] + C[S](=O)=O	337
propynyl	CC#CCCOS(C)(=O)=O	CC#CCC[O] + C[S](=O)=O	338
nitro	CS(=O)(=O)OCC[N+](=O)[O-]	C[S](=O)=O + [O]CC[N+](=O)[O-]	341
difluoromethyl	CS(=O)(=O)OCCC(F)F	C[S](=O)=O + [O]CCC(F)F	341
ethyl	CCCCOS(C)(=O)=O	CCCC[O] + C[S](=O)=O	341
tert-butyl	CC(C)(C)CCOS(C)(=O)=O	CC(C)(C)CC[O] + C[S](=O)=O	342
fluoro	CS(=O)(=O)OCCF	C[S](=O)=O + [O]CCF	342
amino	CS(=O)(=O)OCCN	C[S](=O)=O + NCC[O]	342
allyl	C=CCCCOS(C)(=O)=O	C=CCCC[O] + C[S](=O)=O	343
hydroxy	CS(=O)(=O)OCCO	C[S](=O)=O + [O]CCO	343
oxiranyl	CS(=O)(=O)OCCC1CO1	C[S](=O)=O + [O]CCC1CO1	343
4-fluorophenyl	CS(=O)(=O)OCCc1ccc(F)cc1	C[S](=O)=O + [O]CCc1ccc(F)cc1	345
silyl	CS(=O)(=O)OCC[SiH3]	C[S](=O)=O + [O]CC[SiH3]	345
carboxy	CS(=O)(=O)OCCC(=O)O	C[S](=O)=O + [O]CCC(=O)O	346
phenyl	CS(=O)(=O)OCCc1ccccc1	C[S](=O)=O + [O]CCc1ccccc1	346
4-methoxyphenyl	COc1ccc(CCOS(C)(=O)=O)cc1	COc1ccc(CC[O])cc1 + C[S](=O)=O	347
methoxycarbonyl	COC(=O)CCOS(C)(=O)=O	COC(=O)CC[O] + C[S](=O)=O	347

substituent	molecule	product	bond dissociation enthalpy (kJ/mol)
aminomethyl	CC(CCN)OC(=O)CBr	C[C](CCN)OC(=O)CBr + [H]	413
benzyl	CC(CCc1ccccc1)OC(=O)CBr	C[C](CCc1ccccc1)OC(=O)CBr + [H]	415
H	CC(C)OC(=O)CBr	C[C](C)OC(=O)CBr + [H]	416
isopropenyl	C=C(C)CC(C)OC(=O)CBr	C=C(C)C[C](C)OC(=O)CBr + [H]	416
2-hydroxyethyl	CC(CCCO)OC(=O)CBr	C[C](CCCO)OC(=O)CBr + [H]	416
vinyl	C=CCC(C)OC(=O)CBr	C=CC[C](C)OC(=O)CBr + [H]	416
phenoxy	CC(COc1ccccc1)OC(=O)CBr	C[C](COc1ccccc1)OC(=O)CBr + [H]	417
carboxy	CC(CC(=O)O)OC(=O)CBr	C[C](CC(=O)O)OC(=O)CBr + [H]	418
2-oxopropyl	CC(=O)CCC(C)OC(=O)CBr	C[C](CCC(C)=O)OC(=O)CBr + [H]	418